**Conformers, computed (isolated molecules, atoms numbered as in the SMILES, hydrogens last, ±0.4 kJ/mol)**

NS(=O)(=O)[C@H]1C[C@@]2(O)CCC[C@]2(C#Cc2cncc(F)n2)C1

conformer	shape	ΔE (kJ/mol)
1	H23-N1-S2-O3 125°; N1-S2-C5-C6 61°; C6-C7-O8-H28 79°	0.00
2	H23-N1-S2-O3 133°; N1-S2-C5-C6 176°; C6-C7-O8-H28 172°	0.44
3	H23-N1-S2-O3 150°; N1-S2-C5-C6 -47°; C6-C7-O8-H28 71°	1.39
4	H23-N1-S2-O3 116°; N1-S2-C5-C6 -74°; C6-C7-O8-H28 171°	3.86

NS(=O)(=O)[C@H]1C[C@@]2(O)CCC[C@@]2(C#Cc2cncc(F)n2)C1

conformer	shape	ΔE (kJ/mol)
1	H23-N1-S2-O3 -124°; N1-S2-C5-C6 178°; C6-C7-O8-H28 -166°	0.00
2	H23-N1-S2-O3 -6°; N1-S2-C5-C6 63°; C6-C7-O8-H28 -66°	0.78
3	H23-N1-S2-O3 5°; N1-S2-C5-C6 -180°; C6-C7-O8-H28 -160°	1.38
4	H23-N1-S2-O3 -4°; N1-S2-C5-C6 -61°; C6-C7-O8-H28 -167°	3.72
5	H23-N1-S2-O3 127°; N1-S2-C5-C6 -60°; C6-C7-O8-H28 -66°	3.81

CC(C)(CN)CBr

conformer	shape	ΔE (kJ/mol)
1	C1-C2-C4-N5 59°; C2-C4-N5-H16 -84°; C1-C2-C6-Br7 178°	0.00
2	C1-C2-C4-N5 173°; C2-C4-N5-H16 54°; C1-C2-C6-Br7 -66°	2.15
3	C1-C2-C4-N5 -179°; C2-C4-N5-H16 77°; C1-C2-C6-Br7 63°	2.30
4	C1-C2-C4-N5 -58°; C2-C4-N5-H16 -163°; C1-C2-C6-Br7 -59°	4.87
5	C1-C2-C4-N5 -58°; C2-C4-N5-H16 -164°; C1-C2-C6-Br7 62°	6.05

CP(C)[C@H]1C[C@H]([N+](=O)[O-])CS[C@@H]1Br

conformer	shape	ΔE (kJ/mol)
1	C1-P2-C4-C5 -180°; C5-C6-N7-O8 -114°; P2 on C4 axial; N7 on C6 equatorial; Br13 on C12 axial	0.00
2	C1-P2-C4-C5 73°; C5-C6-N7-O8 -108°; P2 on C4 axial; N7 on C6 equatorial; Br13 on C12 axial	6.89
3	C1-P2-C4-C5 -100°; C5-C6-N7-O8 -62°; P2 on C4 axial; N7 on C6 equatorial; Br13 on C12 axial	11.95
4	C1-P2-C4-C5 -36°; C5-C6-N7-O8 159°	19.70
5	C1-P2-C4-C5 -170°; C5-C6-N7-O8 -63°	22.01

CP(C)[C@H]1C[C@@H]([N+](=O)[O-])CS[C@H]1Br

conformer	shape	ΔE (kJ/mol)
1	C1-P2-C4-C5 -178°; C5-C6-N7-O8 -71°; P2 on C4 equatorial; N7 on C6 equatorial; Br13 on C12 axial	0.00
2	C1-P2-C4-C5 75°; C5-C6-N7-O8 -108°; P2 on C4 equatorial; N7 on C6 equatorial; Br13 on C12 axial	0.90
3	C1-P2-C4-C5 -54°; C5-C6-N7-O8 -113°; P2 on C4 equatorial; N7 on C6 equatorial; Br13 on C12 axial	8.71

CP(C)[C@H]1C[C@@H]([N+](=O)[O-])CS[C@@H]1Br

conformer	shape	ΔE (kJ/mol)
1	C1-P2-C4-C5 39°; C5-C6-N7-O8 77°; P2 on C4 equatorial; N7 on C6 equatorial; Br13 on C12 equatorial	0.00
2	C1-P2-C4-C5 -45°; C5-C6-N7-O8 -114°; P2 on C4 equatorial; N7 on C6 equatorial; Br13 on C12 equatorial	3.38
3	C1-P2-C4-C5 177°; C5-C6-N7-O8 -109°	3.91
4	C1-P2-C4-C5 59°; C5-C6-N7-O8 -95°	6.78
5	C1-P2-C4-C5 -55°; C5-C6-N7-O8 -97°	10.31